Calculated conformers (gas phase, atoms numbered as in the SMILES, hydrogens last, machine-learned potential, ±0.1 kcal/mol):

CN(/C=C\O)CCO:

| conformer | shape | energy above the lowest (kcal/mol) |
| --- | --- | --- |
| 1 | C1-N2-C3-C4 -167°; C3-C4-O5-H14 4°; C1-N2-C6-C7 95°; N2-C6-C7-O8 51°; C6-C7-O8-H19 -63°; hydrogen bond O5-H···O8 1.97 Å | 0.00 |
| 2 | C1-N2-C3-C4 -146°; C3-C4-O5-H14 3°; C1-N2-C6-C7 92°; N2-C6-C7-O8 64°; C6-C7-O8-H19 76°; hydrogen bond O5-H···O8 2.09 Å | 1.02 |
| 3 | C1-N2-C3-C4 117°; C3-C4-O5-H14 -1°; C1-N2-C6-C7 -167°; N2-C6-C7-O8 -179°; C6-C7-O8-H19 176° | 1.47 |
| 4 | C1-N2-C3-C4 116°; C3-C4-O5-H14 0°; C1-N2-C6-C7 -168°; N2-C6-C7-O8 -178°; C6-C7-O8-H19 -70° | 1.76 |

O=S(=O)(Nc1ccnnc1B(O)O)c1ccccc1:

| conformer | shape | energy above the lowest (kcal/mol) |
| --- | --- | --- |
| 1 | O1-S2-N4-C5 -55°; S2-N4-C5-C6 36°; N9-C10-B11-O12 -178°; C10-B11-O12-H23 -179°; C10-B11-O13-H24 0°; hydrogen bond N4-H···O12 1.95 Å; hydrogen bond O13-H···N9 2.18 Å | 0.00 |
| 2 | O1-S2-N4-C5 -174°; S2-N4-C5-C6 -32°; N9-C10-B11-O12 179°; C10-B11-O12-H23 179°; C10-B11-O13-H24 0°; hydrogen bond N4-H···O12 1.95 Å; hydrogen bond O13-H···N9 2.18 Å | 0.00 |
| 3 | O1-S2-N4-C5 -53°; S2-N4-C5-C6 40°; N9-C10-B11-O12 0°; C10-B11-O12-H23 0°; C10-B11-O13-H24 -179°; hydrogen bond N4-H···O13 1.96 Å; hydrogen bond O12-H···N9 2.18 Å | 0.00 |

C=C(COC)CO/C=C\O:

| conformer | shape | energy above the lowest (kcal/mol) |
| --- | --- | --- |
| 1 | C1-C2-C3-O4 133°; C2-C3-O4-C5 -178°; C1-C2-C6-O7 134°; C2-C6-O7-C8 161°; C6-O7-C8-C9 -86°; hydrogen bond O10-H···O4 1.87 Å | 0.00 |
| 2 | C1-C2-C3-O4 -119°; C2-C3-O4-C5 -179°; C1-C2-C6-O7 106°; C2-C6-O7-C8 -74°; C6-O7-C8-C9 112°; hydrogen bond O10-H···O4 1.88 Å | 0.85 |
| 3 | C1-C2-C3-O4 126°; C2-C3-O4-C5 178°; C1-C2-C6-O7 -102°; C2-C6-O7-C8 -157°; C6-O7-C8-C9 102°; hydrogen bond O10-H···O4 1.90 Å | 1.79 |
| 4 | C1-C2-C3-O4 124°; C2-C3-O4-C5 174°; C1-C2-C6-O7 125°; C2-C6-O7-C8 -66°; C6-O7-C8-C9 -174° | 1.86 |
| 5 | C1-C2-C3-O4 -124°; C2-C3-O4-C5 -177°; C1-C2-C6-O7 4°; C2-C6-O7-C8 80°; C6-O7-C8-C9 169° | 2.41 |

CO[C@@H](O)[C@@H](O)CC#N:

| conformer | shape | energy above the lowest (kcal/mol) |
| --- | --- | --- |
| 1 | C1-O2-C3-O4 65°; O2-C3-O4-H14 75°; O2-C3-C5-O6 -62°; C3-C5-O6-H16 55°; C3-C5-C7-C8 61°; hydrogen bond O4-H···O6 2.29 Å | 0.00 |
| 2 | C1-O2-C3-O4 63°; O2-C3-O4-H14 77°; O2-C3-C5-O6 -65°; C3-C5-O6-H16 60°; C3-C5-C7-C8 175°; hydrogen bond O4-H···O6 2.25 Å | 1.18 |
| 3 | C1-O2-C3-O4 72°; O2-C3-O4-H14 55°; O2-C3-C5-O6 53°; C3-C5-O6-H16 -43°; C3-C5-C7-C8 -59°; hydrogen bond O6-H···O2 2.17 Å | 1.56 |
| 4 | C1-O2-C3-O4 64°; O2-C3-O4-H14 75°; O2-C3-C5-O6 -66°; C3-C5-O6-H16 65°; C3-C5-C7-C8 -78°; hydrogen bond O4-H···O6 2.27 Å | 1.59 |
| 5 | C1-O2-C3-O4 69°; O2-C3-O4-H14 57°; O2-C3-C5-O6 55°; C3-C5-O6-H16 -51°; C3-C5-C7-C8 171° | 2.01 |

CO[C@@H](O)[C@H](O)CC#N:

| conformer | shape | energy above the lowest (kcal/mol) |
| --- | --- | --- |
| 1 | C1-O2-C3-O4 65°; O2-C3-O4-H14 70°; O2-C3-C5-O6 -64°; C3-C5-O6-H16 60°; C3-C5-C7-C8 -65° | 0.00 |
| 2 | C1-O2-C3-O4 64°; O2-C3-O4-H14 71°; O2-C3-C5-O6 -65°; C3-C5-O6-H16 65°; C3-C5-C7-C8 -175°; hydrogen bond O4-H···O6 2.29 Å | 0.96 |
| 3 | C1-O2-C3-O4 66°; O2-C3-O4-H14 65°; O2-C3-C5-O6 69°; C3-C5-O6-H16 -51°; C3-C5-C7-C8 -59° | 1.62 |
| 4 | C1-O2-C3-O4 62°; O2-C3-O4-H14 76°; O2-C3-C5-O6 -59°; C3-C5-O6-H16 53°; C3-C5-C7-C8 71° | 2.08 |
| 5 | C1-O2-C3-O4 71°; O2-C3-O4-H14 -95°; O2-C3-C5-O6 -178°; C3-C5-O6-H16 49°; C3-C5-C7-C8 53° | 2.21 |

CC(=O)OC/C=C/OS(C)(=O)=O:

| conformer | shape | energy above the lowest (kcal/mol) |
| --- | --- | --- |
| 1 | C1-C2-O4-C5 -177°; C2-O4-C5-C6 77°; O4-C5-C6-C7 -112°; C6-C7-O8-S9 -155°; C7-O8-S9-C10 71° | 0.00 |
| 2 | C1-C2-O4-C5 180°; C2-O4-C5-C6 175°; O4-C5-C6-C7 120°; C6-C7-O8-S9 147°; C7-O8-S9-C10 -81° | 1.18 |
| 3 | C1-C2-O4-C5 179°; C2-O4-C5-C6 178°; O4-C5-C6-C7 1°; C6-C7-O8-S9 147°; C7-O8-S9-C10 -80° | 1.45 |
| 4 | C1-C2-O4-C5 179°; C2-O4-C5-C6 178°; O4-C5-C6-C7 -4°; C6-C7-O8-S9 -152°; C7-O8-S9-C10 80° | 1.46 |
| 5 | C1-C2-O4-C5 179°; C2-O4-C5-C6 -76°; O4-C5-C6-C7 -110°; C6-C7-O8-S9 175°; C7-O8-S9-C10 178° | 1.94 |